Calculated isomers of C6H11BrOS (gas phase, 298.15 K, ±0.19 kcal/mol)

| isomer | relative enthalpy (kcal/mol) |
| --- | --- |
| C[S@](=O)[C@@H]1CC[C@@H](Br)C1 | 0.0 |
| C[S@](=O)[C@H]1CC[C@H](Br)C1 | 0.4 |
| C[S@](=O)[C@@H]1CC[C@H](Br)C1 | 1.7 |
| C[S@](=O)[C@H]1CC[C@@H](Br)C1 | 2.1 |